## Reaction thermochemistry, calculated (gas phase, 298.15 K, from a machine-learned potential, ±0.8 kcal/mol)

reaction: heat of reaction (kcal/mol); Gibbs energy of reaction (kcal/mol)
- CN(C)c1cc(C(F)(F)F)ccn1 + ClCl (chlorine) → CN(C)c1cc(C(F)(F)F)cc(Cl)n1 + Cl (hydrogen chloride): -30.8; -30.3
- CN(C)c1cc(C(F)(F)F)ccn1 + O[N+](=O)[O-] (nitric acid) → CN(C)c1cc(C(F)(F)F)c([N+](=O)[O-])cn1 + O (water): -22.9; -21.6